Computed isomers (gas phase, 298.15 K)

**C7H11ClO3 (±0.009 eV)**

| isomer | ΔH relative to the lowest isomer listed (eV) |
| --- | --- |
| O=C(/C=C(\O)CCl)CCCO | 0.000 |
| O=C(/C=C(/O)CCl)CCCO | 0.309 |

**C8H10O2 (±0.02 eV)**

| isomer | ΔH relative to the lowest isomer listed (eV) |
| --- | --- |
| C/C=C/C=C/C=C/C(=O)O | 0.000 |
| C#C[C@H]1CCC[C@@H]1C(=O)O | 0.469 |
| C#C[C@H]1C[C@H](CC)C(=O)O1 | 0.850 |
| C#CC/C(C)=C/C(=O)OC | 1.386 |
| C#C[C@H](CC=C)OC(C)=O | 1.512 |

**C10H8BrNO2 (±0.01 eV)**

| isomer | ΔH relative to the lowest isomer listed (eV) |
| --- | --- |
| C=C(/C=C/Br)c1ccc([N+](=O)[O-])cc1 | 0.000 |
| C=C(/C=C\Br)c1ccc([N+](=O)[O-])cc1 | 0.066 |

**C8H16NPS (±0.009 eV)**

| isomer | ΔH relative to the lowest isomer listed (eV) |
| --- | --- |
| C=C[C@H](S/C=C\CN)P(C)C | 0.000 |
| C=C[C@H](S/C=C/CN)P(C)C | 0.014 |